Bonds broken and formed (computed, isolated molecules, 298.15 K, bond dissociation enthalpies in kJ/mol, ±1.8 kJ/mol)

OCN1CC1 + Cl -> ClCN1CC1 + O
Broken: C-O in OCN1CC1 392.7, Cl-H in Cl 431.1
Formed: C-Cl in ClCN1CC1 346.7, O-H in O 496.4
ΔH = 823.8 - 843.1 = -19.3 kJ/mol